## Computed enthalpies of isomers (gas phase, 298.15 K, machine-learned potential, ±0.01 eV)

### C12H15NO

isomer,relative enthalpy (eV)
CC/C=C/C(=O)Cc1ccc(N)cc1,0.000
CC/C=C\C(=O)Cc1ccc(N)cc1,0.084

### C9H9NO3

isomer,relative enthalpy (eV)
COc1cc(C=O)cc(/C=N/O)c1,0.000
COc1cc(C=O)cc(/C=N\O)c1,0.099